**Geometry, computed (gas phase, Å, at the energy minimum)**

C[C@@H]1C[C@@H](N)CCC1=O, C7H13NO:

Rotational constants (GHz): 2.411, 1.458, 1.063

22
C[C@@H]1C[C@@H](N)CCC1=O
H 0.048 -1.129 2.589
H 0.967 2.150 -1.883
H 0.877 -1.987 0.425
H -1.681 0.480 1.779
H 0.667 0.470 2.221
N -1.702 -1.286 0.582
C -1.051 -0.067 1.067
H -0.401 1.477 -2.780
C 1.271 -1.044 0.807
C 0.238 0.272 -1.115
H -1.699 1.089 -0.637
H -1.933 -1.891 1.360
H 1.221 0.795 -2.968
H 2.225 -1.227 1.296
H -2.576 -1.056 0.126
C 1.497 -0.125 -0.369
H -0.190 -0.660 -1.496
C 0.250 -0.434 1.772
H -0.379 1.805 0.269
C 0.522 1.229 -2.257
O 2.597 0.282 -0.676
C -0.768 0.857 -0.113

C[C@@H]1C[C@@H](O)CCC1=O, C7H12O2:

Rotational constants (GHz): 2.421, 1.469, 1.070

21
C[C@@H]1C[C@@H](O)CCC1=O
H 1.972 0.947 0.410
C 0.899 -0.855 0.711
O -0.205 2.206 -0.525
H -1.328 -0.878 -0.933
H 0.974 -0.538 -2.065
H 1.703 1.057 -2.041
H -1.476 -2.194 1.271
H -2.112 0.514 -0.194
H 2.732 -0.487 -0.305
H 0.284 2.826 -1.068
H -0.786 1.123 -2.188
C -1.340 -1.248 1.794
C -0.291 0.966 -1.225
C 1.089 0.365 -1.461
H -0.345 0.642 1.506
C -1.145 0.044 -0.374
C -0.488 -0.301 0.970
H -2.319 -0.809 1.980
H -0.868 -1.468 2.748
O 1.265 -1.932 1.130
C 1.785 0.023 -0.141

C[C@@H]1C[C@H](O)CCC1=O, C7H12O2:

Rotational constants (GHz): 2.598, 1.297, 0.936

21
C[C@@H]1C[C@H](O)CCC1=O
H 1.215 1.544 -2.094
H 1.318 -1.470 1.147
C -0.326 0.610 -0.914
O 0.575 -1.141 -2.283
C -0.342 -1.842 -0.189
O 0.383 0.264 2.798
C 0.227 -1.438 1.172
H 0.148 1.163 3.038
H -1.434 -1.880 -0.128
H -1.420 0.639 -0.833
H -0.057 1.970 0.738
C 0.026 -0.829 -1.249
C -0.197 -0.029 1.535
C 0.248 0.956 0.466
C 0.131 1.576 -1.990
H -0.101 -2.131 1.945
H -0.298 1.317 -2.955
H -1.292 0.000 1.614
H 0.015 -2.820 -0.503
H -0.163 2.594 -1.736
H 1.341 0.948 0.422

C[C@@H]1C[C@H]([N+](=O)[O-])CCC1=O, C7H11NO3:

Rotational constants (GHz): 2.134, 0.701, 0.602

22
C[C@@H]1C[C@H]([N+](=O)[O-])CCC1=O
N 2.337 -0.307 -1.357
H 1.170 -1.597 -0.252
C 0.828 0.423 0.447
C 1.039 -0.596 -0.660
H -1.404 -1.879 -0.579
C -0.481 0.148 1.198
O 3.202 -1.168 -1.319
C -1.418 -0.856 -0.966
C -1.630 0.082 0.204
O 2.442 0.774 -1.916
H -0.821 2.167 1.868
H 0.083 -1.289 -2.464
H -0.407 -0.854 1.638
H 1.663 0.396 1.149
H -0.121 0.429 -2.128
H 0.096 1.168 3.003
H 0.799 1.421 0.005
C -0.094 -0.561 -1.672
H -2.261 -0.760 -1.646
H -1.652 0.952 2.825
C -0.729 1.169 2.293
O -2.638 0.738 0.330